## Computed bond dissociation enthalpy by substituent (isolated molecules, 298.15 K, ±2 kJ/mol)

substituent: molecule, product, bond dissociation enthalpy (kJ/mol)
hydroxy: COc1ccc(CC(=O)CO)cc1, COc1ccc(CC(=O)[CH]O)cc1 + [H], 340
cyclopropyl: COc1ccc(CC(=O)CC2CC2)cc1, COc1ccc(CC(=O)[CH]C2CC2)cc1 + [H], 370
acetoxy: COc1ccc(CC(=O)COC(C)=O)cc1, COc1ccc(CC(=O)[CH]OC(C)=O)cc1 + [H], 380
methyl: CCC(=O)Cc1ccc(OC)cc1, C[CH]C(=O)Cc1ccc(OC)cc1 + [H], 383
hydroxymethyl: COc1ccc(CC(=O)CCO)cc1, COc1ccc(CC(=O)[CH]CO)cc1 + [H], 393
H: COc1ccc(CC(C)=O)cc1, [CH2]C(=O)Cc1ccc(OC)cc1 + [H], 403